Conformers, calculated (isolated molecules, atoms numbered as in the SMILES, hydrogens last, from a machine-learned potential, ±0.1 kcal/mol):

**C[C@@H](CCN(C)C)c1ccccc1**

conformer,shape,energy above the lowest (kcal/mol)
1,C1-C2-C3-C4 -178°; C2-C3-C4-N5 55°; C3-C4-N5-C6 68°; C1-C2-C8-C9 128°,0.00
2,C1-C2-C3-C4 -59°; C2-C3-C4-N5 -52°; C3-C4-N5-C6 173°; C1-C2-C8-C9 122°,1.13
3,C1-C2-C3-C4 -177°; C2-C3-C4-N5 -178°; C3-C4-N5-C6 169°; C1-C2-C8-C9 113°,1.26
4,C1-C2-C3-C4 -176°; C2-C3-C4-N5 172°; C3-C4-N5-C6 -172°; C1-C2-C8-C9 117°,1.33

**CCO[C@@]1(OC)CCS[C@@H](OC(F)(F)F)C1**

conformer,shape,energy above the lowest (kcal/mol)
1,C1-C2-O3-C4 -175°; C2-O3-C4-O5 57°; O3-C4-O5-C6 59°; S9-C10-O11-C12 -102°; C10-O11-C12-F13 179°; O3 on C4 axial; O5 on C4 equatorial; O11 on C10 axial,0.00
2,C1-C2-O3-C4 -163°; C2-O3-C4-O5 60°; O3-C4-O5-C6 58°; S9-C10-O11-C12 -122°; C10-O11-C12-F13 60°; O3 on C4 equatorial; O5 on C4 axial; O11 on C10 equatorial,0.75
3,C1-C2-O3-C4 165°; C2-O3-C4-O5 -61°; O3-C4-O5-C6 -57°; S9-C10-O11-C12 -126°; C10-O11-C12-F13 -179°; O3 on C4 equatorial; O5 on C4 axial; O11 on C10 equatorial,0.75
4,C1-C2-O3-C4 164°; C2-O3-C4-O5 -60°; O3-C4-O5-C6 -57°; S9-C10-O11-C12 -101°; C10-O11-C12-F13 56°; O3 on C4 axial; O5 on C4 equatorial; O11 on C10 axial,1.31
5,C1-C2-O3-C4 -110°; C2-O3-C4-O5 -57°; O3-C4-O5-C6 -58°; S9-C10-O11-C12 -113°; C10-O11-C12-F13 179°; O3 on C4 equatorial; O5 on C4 axial; O11 on C10 equatorial,1.83

**CN(C)[C@@H](N)C(=O)NCCc1ccccc1**

conformer,shape,energy above the lowest (kcal/mol)
1,C1-N2-C4-N5 70°; N2-C4-N5-H24 133°; N2-C4-C6-O7 -144°; C4-C6-N8-C9 -177°; C6-N8-C9-C10 117°; hydrogen bond N5-H···O7 2.13 Å,0.00
2,C1-N2-C4-N5 -52°; N2-C4-N5-H24 -100°; N2-C4-C6-O7 -152°; C4-C6-N8-C9 179°; C6-N8-C9-C10 63°; hydrogen bond N5-H···O7 2.14 Å,0.19
3,C1-N2-C4-N5 71°; N2-C4-N5-H24 -101°; N2-C4-C6-O7 -151°; C4-C6-N8-C9 171°; C6-N8-C9-C10 -76°; hydrogen bond N5-H···O7 2.14 Å,0.44
4,C1-N2-C4-N5 -70°; N2-C4-N5-H24 -46°; N2-C4-C6-O7 76°; C4-C6-N8-C9 174°; C6-N8-C9-C10 140°,2.98
5,C1-N2-C4-N5 172°; N2-C4-N5-H24 72°; N2-C4-C6-O7 148°; C4-C6-N8-C9 179°; C6-N8-C9-C10 -77°,3.21

**CCc1ccc(SC)cc1C#Cn1cc2ccccc2c1**

conformer,shape,energy above the lowest (kcal/mol)
1,C1-C2-C3-C4 98°; C5-C6-S7-C8 -180°,0.00
2,C1-C2-C3-C4 98°; C5-C6-S7-C8 -1°,0.16
3,C1-C2-C3-C4 1°; C5-C6-S7-C8 -178°,0.90
4,C1-C2-C3-C4 -2°; C5-C6-S7-C8 -6°,0.99
5,C1-C2-C3-C4 97°; C5-C6-S7-C8 100°,1.09

**CS(=O)(=O)CCCC(N)=O**

conformer,shape,energy above the lowest (kcal/mol)
1,C1-S2-C5-C6 167°; S2-C5-C6-C7 65°; C5-C6-C7-C8 59°; C6-C7-C8-N9 -112°; C7-C8-N9-H20 173°; hydrogen bond N9-H···O4 2.15 Å,0.00
2,C1-S2-C5-C6 58°; S2-C5-C6-C7 63°; C5-C6-C7-C8 58°; C6-C7-C8-N9 -109°; C7-C8-N9-H20 173°; hydrogen bond N9-H···O4 2.15 Å,0.66
3,C1-S2-C5-C6 -73°; S2-C5-C6-C7 170°; C5-C6-C7-C8 -69°; C6-C7-C8-N9 168°; C7-C8-N9-H20 3°,2.04

**Cc1cc(CO)no1**

conformer,shape,energy above the lowest (kcal/mol)
1,C3-C4-C5-O6 177°; C4-C5-O6-H15 5°; hydrogen bond O6-H···N7 2.10 Å,0.00
2,C3-C4-C5-O6 -1°; C4-C5-O6-H15 -180°,1.45